**Isomers of C6H11FO3 (calculated, gas phase, 298.15 K, from a machine-learned potential, ±0.5 kcal/mol)**

isomer: ΔH relative to the lowest isomer listed (kcal/mol)
COCC[C@@H](F)CC(=O)O: 0.0
COC[C@@H](F)COC(C)=O: 9.5